Conformers (calculated, isolated molecules, atoms numbered as in the SMILES, hydrogens last, from a machine-learned potential, ±0.4 kJ/mol)

O=C(O)C[C@H]1C=CCC[C@H]1Br

conformer: shape | energy above the lowest (kJ/mol)
1: O1-C2-O3-H12 0°; O1-C2-C4-C5 -15°; C2-C4-C5-C6 173° | 0.0
2: O1-C2-O3-H12 1°; O1-C2-C4-C5 9°; C2-C4-C5-C6 71° | 3.7
3: O1-C2-O3-H12 1°; O1-C2-C4-C5 15°; C2-C4-C5-C6 66° | 4.4
4: O1-C2-O3-H12 1°; O1-C2-C4-C5 144°; C2-C4-C5-C6 178° | 8.2
5: O1-C2-O3-H12 1°; O1-C2-C4-C5 -30°; C2-C4-C5-C6 145° | 9.4

O=C(O)C[C@H]1C=CCC[C@@H]1Br

1: O1-C2-O3-H12 1°; O1-C2-C4-C5 11°; C2-C4-C5-C6 68° | 0.0
2: O1-C2-O3-H12 -1°; O1-C2-C4-C5 -18°; C2-C4-C5-C6 -59° | 2.4
3: O1-C2-O3-H12 0°; O1-C2-C4-C5 -66°; C2-C4-C5-C6 -54° | 3.0
4: O1-C2-O3-H12 -1°; O1-C2-C4-C5 -5°; C2-C4-C5-C6 166° | 5.0
5: O1-C2-O3-H12 0°; O1-C2-C4-C5 108°; C2-C4-C5-C6 -50° | 5.3